Computed conformers (isolated molecules, atoms numbered as in the SMILES, hydrogens last, machine-learned potential, ±0.1 kcal/mol)

O=C(O)/C=C\C(=O)OCC(F)(F)F

| conformer | shape | ΔE (kcal/mol) |
| --- | --- | --- |
| 1 | O1-C2-O3-H14 -180°; O1-C2-C4-C5 179°; C4-C5-C6-O7 2°; C5-C6-O8-C9 178°; C6-O8-C9-C10 -101°; hydrogen bond O3-H···O7 1.66 Å | 0.00 |
| 2 | O1-C2-O3-H14 0°; O1-C2-C4-C5 7°; C4-C5-C6-O7 -105°; C5-C6-O8-C9 -174°; C6-O8-C9-C10 -178° | 0.28 |
| 3 | O1-C2-O3-H14 0°; O1-C2-C4-C5 7°; C4-C5-C6-O7 -106°; C5-C6-O8-C9 -177°; C6-O8-C9-C10 -115° | 0.65 |
| 4 | O1-C2-O3-H14 5°; O1-C2-C4-C5 -137°; C4-C5-C6-O7 -138°; C5-C6-O8-C9 -175°; C6-O8-C9-C10 168° | 1.66 |

Cc1nc(/N=C\Oc2ncsn2)cc2cncc(NO)c12

| conformer | shape | ΔE (kcal/mol) |
| --- | --- | --- |
| 1 | N3-C4-N5-C6 -62°; N5-C6-O7-C8 -179°; C6-O7-C8-N9 179°; C17-C18-N19-O20 -18°; C18-N19-O20-H31 121° | 0.00 |
| 2 | N3-C4-N5-C6 -65°; N5-C6-O7-C8 176°; C6-O7-C8-N9 173°; C17-C18-N19-O20 17°; C18-N19-O20-H31 -119° | 0.06 |
| 3 | N3-C4-N5-C6 59°; N5-C6-O7-C8 -178°; C6-O7-C8-N9 2°; C17-C18-N19-O20 18°; C18-N19-O20-H31 -121° | 0.61 |
| 4 | N3-C4-N5-C6 61°; N5-C6-O7-C8 -176°; C6-O7-C8-N9 9°; C17-C18-N19-O20 -17°; C18-N19-O20-H31 120° | 0.69 |

CS(=O)(=O)[C@H]1C[C@@H](NCC2SCCCS2)NC[C@H]1C(=O)O

| conformer | shape | ΔE (kcal/mol) |
| --- | --- | --- |
| 1 | C1-S2-C5-C6 -37°; C6-C7-N8-C9 -66°; C7-N8-C9-C10 -170°; N8-C9-C10-S11 59°; C17-C18-C19-O20 95°; S2 on C5 equatorial; N8 on C7 equatorial; C19 on C18 axial; C9 on C10 axial | 0.00 |
| 2 | C1-S2-C5-C6 -35°; C6-C7-N8-C9 -68°; C7-N8-C9-C10 -174°; N8-C9-C10-S11 58°; C17-C18-C19-O20 94°; S2 on C5 equatorial; N8 on C7 equatorial; C19 on C18 axial; C9 on C10 axial | 0.01 |
| 3 | C1-S2-C5-C6 -42°; C6-C7-N8-C9 -167°; C7-N8-C9-C10 -85°; N8-C9-C10-S11 -171°; C17-C18-C19-O20 23°; S2 on C5 equatorial; N8 on C7 equatorial; C19 on C18 axial; C9 on C10 equatorial; hydrogen bond O21-H···O3 1.89 Å | 0.90 |
| 4 | C1-S2-C5-C6 58°; C6-C7-N8-C9 -166°; C7-N8-C9-C10 171°; N8-C9-C10-S11 -68°; C17-C18-C19-O20 53°; S2 on C5 equatorial; N8 on C7 equatorial; C19 on C18 axial; C9 on C10 equatorial | 1.59 |
| 5 | C1-S2-C5-C6 -33°; C6-C7-N8-C9 -74°; C7-N8-C9-C10 178°; N8-C9-C10-S11 169°; C17-C18-C19-O20 93°; S2 on C5 equatorial; N8 on C7 equatorial; C19 on C18 axial; C9 on C10 equatorial | 3.23 |

C#CCCC(=O)O/N=C/c1ccccc1

| conformer | shape | ΔE (kcal/mol) |
| --- | --- | --- |
| 1 | C2-C3-C4-C5 -180°; C3-C4-C5-O6 0°; C4-C5-O7-N8 0°; C5-O7-N8-C9 180°; N8-C9-C10-C11 0° | 0.00 |
| 2 | C2-C3-C4-C5 180°; C3-C4-C5-O6 0°; C4-C5-O7-N8 180°; C5-O7-N8-C9 -180°; N8-C9-C10-C11 0° | 0.01 |
| 3 | C2-C3-C4-C5 70°; C3-C4-C5-O6 32°; C4-C5-O7-N8 -174°; C5-O7-N8-C9 -172°; N8-C9-C10-C11 3° | 0.69 |
| 4 | C2-C3-C4-C5 73°; C3-C4-C5-O6 8°; C4-C5-O7-N8 -2°; C5-O7-N8-C9 180°; N8-C9-C10-C11 0° | 1.08 |

C#CCCC(=O)O/N=C\c1ccccc1

| conformer | shape | ΔE (kcal/mol) |
| --- | --- | --- |
| 1 | C2-C3-C4-C5 -180°; C3-C4-C5-O6 0°; C4-C5-O7-N8 1°; C5-O7-N8-C9 -179°; N8-C9-C10-C11 0° | 0.00 |
| 2 | C2-C3-C4-C5 73°; C3-C4-C5-O6 8°; C4-C5-O7-N8 -1°; C5-O7-N8-C9 -179°; N8-C9-C10-C11 -3° | 0.96 |
| 3 | C2-C3-C4-C5 72°; C3-C4-C5-O6 10°; C4-C5-O7-N8 -3°; C5-O7-N8-C9 177°; N8-C9-C10-C11 -179° | 0.96 |
| 4 | C2-C3-C4-C5 -180°; C3-C4-C5-O6 0°; C4-C5-O7-N8 -179°; C5-O7-N8-C9 -178°; N8-C9-C10-C11 -6° | 1.02 |
| 5 | C2-C3-C4-C5 -60°; C3-C4-C5-O6 148°; C4-C5-O7-N8 -172°; C5-O7-N8-C9 -173°; N8-C9-C10-C11 34° | 1.42 |

CN(c1ccccc1C(F)F)[C@]12CCCCC[C@H]1CNCN2

| conformer | shape | ΔE (kcal/mol) |
| --- | --- | --- |
| 1 | C1-N2-C3-C4 -48°; C7-C8-C9-F10 32°; C1-N2-C12-C13 -83°; N2 on C12 axial; C13 on C12 equatorial; C17 on C18 axial | 0.00 |
| 2 | C1-N2-C3-C4 -60°; C7-C8-C9-F10 -68°; C1-N2-C12-C13 -57° | 1.52 |
| 3 | C1-N2-C3-C4 55°; C7-C8-C9-F10 -65°; C1-N2-C12-C13 -56° | 1.94 |
| 4 | C1-N2-C3-C4 78°; C7-C8-C9-F10 24°; C1-N2-C12-C13 155°; N2 on C12 axial; C13 on C12 equatorial; C17 on C18 axial | 2.09 |
| 5 | C1-N2-C3-C4 -57°; C7-C8-C9-F10 -13°; C1-N2-C12-C13 -31°; N2 on C12 equatorial; C13 on C12 axial; C17 on C18 equatorial | 2.10 |